## Computed bond dissociation enthalpy by substituent (gas phase, 298.15 K, ±2 kJ/mol)

| substituent | molecule | product | bond dissociation enthalpy (kJ/mol) |
| --- | --- | --- | --- |
| H | C#Cc1ccncc1 | C#Cc1[c]cncc1 + [H] | 479 |
| aminomethyl | C#Cc1ccnc(CN)c1 | C#Cc1[c]cnc(CN)c1 + [H] | 480 |
| methoxycarbonyl | C#Cc1ccnc(C(=O)OC)c1 | C#Cc1[c]cnc(C(=O)OC)c1 + [H] | 480 |
| isopropyl | C#Cc1ccnc(C(C)C)c1 | C#Cc1[c]cnc(C(C)C)c1 + [H] | 480 |
| ethyl | C#Cc1ccnc(CC)c1 | C#Cc1[c]cnc(CC)c1 + [H] | 480 |
| tert-butyl | C#Cc1ccnc(C(C)(C)C)c1 | C#Cc1[c]cnc(C(C)(C)C)c1 + [H] | 480 |
| acetyl | C#Cc1ccnc(C(C)=O)c1 | C#Cc1[c]cnc(C(C)=O)c1 + [H] | 481 |
| ethynyl | C#Cc1ccnc(C#C)c1 | C#Cc1[c]cnc(C#C)c1 + [H] | 481 |
| cyclopropyl | C#Cc1ccnc(C2CC2)c1 | C#Cc1[c]cnc(C2CC2)c1 + [H] | 481 |
| trifluoromethyl | C#Cc1ccnc(C(F)(F)F)c1 | C#Cc1[c]cnc(C(F)(F)F)c1 + [H] | 482 |
| methylsulfonyl | C#Cc1ccnc(S(C)(=O)=O)c1 | C#Cc1[c]cnc(S(C)(=O)=O)c1 + [H] | 482 |
| hydroxymethyl | C#Cc1ccnc(CO)c1 | C#Cc1[c]cnc(CO)c1 + [H] | 483 |
| methylthio | C#Cc1ccnc(SC)c1 | C#Cc1[c]cnc(SC)c1 + [H] | 483 |
| mercapto | C#Cc1ccnc(S)c1 | C#Cc1[c]cnc(S)c1 + [H] | 483 |
| carboxy | C#Cc1ccnc(C(=O)O)c1 | C#Cc1[c]cnc(C(=O)O)c1 + [H] | 483 |
| chloro | C#Cc1ccnc(Cl)c1 | C#Cc1[c]cnc(Cl)c1 + [H] | 483 |
| acetoxy | C#Cc1ccnc(OC(C)=O)c1 | C#Cc1[c]cnc(OC(C)=O)c1 + [H] | 483 |
| acetamido | C#Cc1ccnc(NC(C)=O)c1 | C#Cc1[c]cnc(NC(C)=O)c1 + [H] | 484 |
| methoxy | C#Cc1ccnc(OC)c1 | C#Cc1[c]cnc(OC)c1 + [H] | 485 |
| fluoro | C#Cc1ccnc(F)c1 | C#Cc1[c]cnc(F)c1 + [H] | 485 |